**Stick-man of single atoms of C and F, C10F10, computed**

Start (Å):
F 1.41 0.07 -0.00
C 0.81 1.16 -0.17
F -0.66 1.05 0.02
C -1.31 -0.06 0.01
F -0.68 -1.13 0.02
C 0.56 -1.25 0.06
F 0.06 -2.60 -0.09
C 0.11 -3.85 -0.05
F 0.01 -5.08 -0.07
C -2.98 -0.43 -0.03
F -2.08 -1.12 -0.03
C 0.99 -2.10 -0.06
F 1.92 -1.41 0.05
C 2.87 -0.76 -0.06
F -2.24 -8.54 -0.05
C -1.56 -7.71 -0.01
F -0.98 -6.63 0.01
C 0.96 -6.60 -0.01
F 1.45 -7.60 0.17
C 2.19 -8.66 -0.03

Relaxed: C3F2, C2F3, C2F2, CF2 (difluorocarbene), CF and C
Energy released: 101.5 eV, ±2%

Relaxed positions (Å):
F (1.51, 2.54, 0.41); C (1.19, 2.30, -0.79); F (-1.97, 1.95, 0.11); C (-2.49, 0.78, -0.04); F (0.27, -0.63, 0.15); C (1.40, -1.13, -0.07); F (-0.59, -3.51, -0.58); C (0.16, -4.57, -0.48); F (0.48, -4.87, -1.70); C (-2.97, -0.29, -0.18); F (-3.47, -1.46, -0.32); C (2.52, -1.55, -0.26); F (4.74, -1.79, -0.34); C (3.61, -2.42, -0.56); F (-1.94, -8.84, 0.54); C (-1.40, -7.64, 0.60); F (-2.13, -6.75, -0.03); C (-0.28, -7.35, 1.23); F (0.51, -8.18, 1.85); C (1.69, -9.81, 0.15)

Heated to 2200 K, 1.5 ps at each temperature: C4F3, C2F3 and 2 C2F2